# Computed conformers (gas phase, atoms numbered as in the SMILES, hydrogens last, ±0.1 kcal/mol)

## C=Cc1cc(C#N)ccc1NC(C)=O

{"conformer": "1", "shape": "C1-C2-C3-C4 134°; C9-C10-N11-C12 -4°; C10-N11-C12-C13 174°", "energy_above_the_lowest_kcal_per_mol": 0.00}
{"conformer": "2", "shape": "C1-C2-C3-C4 -36°; C9-C10-N11-C12 -45°; C10-N11-C12-C13 -2°", "energy_above_the_lowest_kcal_per_mol": 2.21}
{"conformer": "3", "shape": "C1-C2-C3-C4 -25°; C9-C10-N11-C12 119°; C10-N11-C12-C13 -170°", "energy_above_the_lowest_kcal_per_mol": 2.36}
{"conformer": "4", "shape": "C1-C2-C3-C4 -26°; C9-C10-N11-C12 108°; C10-N11-C12-C13 7°", "energy_above_the_lowest_kcal_per_mol": 2.63}

## C=Cc1cc(C=O)ccc1CN

{"conformer": "1", "shape": "C1-C2-C3-C4 32°; C4-C5-C6-O7 -180°; C9-C10-C11-N12 108°; C10-C11-N12-H22 -60°", "energy_above_the_lowest_kcal_per_mol": 0.00}
{"conformer": "2", "shape": "C1-C2-C3-C4 -32°; C4-C5-C6-O7 179°; C9-C10-C11-N12 107°; C10-C11-N12-H22 -58°", "energy_above_the_lowest_kcal_per_mol": 0.13}
{"conformer": "3", "shape": "C1-C2-C3-C4 -32°; C4-C5-C6-O7 1°; C9-C10-C11-N12 8°; C10-C11-N12-H22 -172°", "energy_above_the_lowest_kcal_per_mol": 0.57}
{"conformer": "4", "shape": "C1-C2-C3-C4 32°; C4-C5-C6-O7 -1°; C9-C10-C11-N12 -4°; C10-C11-N12-H22 61°", "energy_above_the_lowest_kcal_per_mol": 0.95}
{"conformer": "5", "shape": "C1-C2-C3-C4 -146°; C4-C5-C6-O7 179°; C9-C10-C11-N12 92°; C10-C11-N12-H22 -56°", "energy_above_the_lowest_kcal_per_mol": 1.24}

## C=Cc1cc(Cl)ccc1F

{"conformer": "1", "shape": "C1-C2-C3-C4 0°", "energy_above_the_lowest_kcal_per_mol": 0.00}
{"conformer": "2", "shape": "C1-C2-C3-C4 -180°", "energy_above_the_lowest_kcal_per_mol": 0.40}

## C=Cc1cc(O)ccc1Cc1ccccc1

{"conformer": "1", "shape": "C1-C2-C3-C4 32°; C4-C5-O6-H21 1°; C8-C9-C10-C11 106°; C9-C10-C11-C12 149°", "energy_above_the_lowest_kcal_per_mol": 0.00}
{"conformer": "2", "shape": "C1-C2-C3-C4 32°; C4-C5-O6-H21 179°; C8-C9-C10-C11 106°; C9-C10-C11-C12 150°", "energy_above_the_lowest_kcal_per_mol": 0.08}
{"conformer": "3", "shape": "C1-C2-C3-C4 31°; C4-C5-O6-H21 -1°; C8-C9-C10-C11 -79°; C9-C10-C11-C12 -60°", "energy_above_the_lowest_kcal_per_mol": 1.26}
{"conformer": "4", "shape": "C1-C2-C3-C4 37°; C4-C5-O6-H21 0°; C8-C9-C10-C11 -51°; C9-C10-C11-C12 119°", "energy_above_the_lowest_kcal_per_mol": 1.67}